Computed reaction enthalpies from bond strengths (isolated molecules, 298.15 K, bond dissociation enthalpies in kJ/mol, from a machine-learned potential, ±2 kJ/mol)

CNC1CCCCC1C + N → CN + CNC1CCCCC1
Broken: C-C in CNC1CCCCC1C 371, N-H in N 449
Formed: C-N in CN 352, C-H in CNC1CCCCC1 417
ΔH = 820 - 769 = 51 kJ/mol

CN(CO)C(=O)CC(F)(F)F + CCl → CO + CN(CCl)C(=O)CC(F)(F)F
Broken: O-C in CN(CO)C(=O)CC(F)(F)F 384, C-Cl in CCl 350
Formed: O-C in CO 384, C-Cl in CN(CCl)C(=O)CC(F)(F)F 328
ΔH = 734 - 712 = 22 kJ/mol